**Isomers, calculated (isolated molecules, 298.15 K)**

C4H8OS2 (±0.7 kJ/mol):

isomer	relative enthalpy (kJ/mol)
C[S@@](=O)[C@@H]1C[C@H]1S	1
C[S@@](=O)[C@@H]1C[C@@H]1S	10
C[S@@](=O)[C@H]1C[C@@H]1S	0
C[S@@](=O)[C@H]1C[C@H]1S	8

C6H15NS (±1.5 kJ/mol):

isomer	relative enthalpy (kJ/mol)
CCC[C@@H](N)CSC	13
CN(C)CCCCS	64
CCC[C@@H](CN)SC	19
CC[C@@H](CN)CSC	24
CSCCCN(C)C	70
CC(C)C[C@@H](N)CS	0
CSCCCCCN	30
NCCCCCCS	23

C14H16OS (±1.1 kJ/mol):

isomer	relative enthalpy (kJ/mol)
C=C[C@@H](S/C=C/Oc1ccccc1)C(=C)C	0
C=C[C@@H](S/C=C\Oc1ccccc1)C(=C)C	1

C12H11ClS (±1 kJ/mol):

isomer	relative enthalpy (kJ/mol)
S[C@H]1C=C[C@@H](c2ccc(Cl)cc2)C=C1	0
S[C@H]1C=C[C@H](c2ccc(Cl)cc2)C=C1	0

C10H11NO2 (±2 kJ/mol):

isomer	relative enthalpy (kJ/mol)
C=C(C)C[C@@](O)(C#N)c1ccco1	121
Cc1ccc([C@@](O)(C#N)CO)cc1	0
COc1ccc([C@@](C)(O)C#N)cc1	36
N#C[C@@](O)(CO)Cc1ccccc1	1

C17H19N3O3 (±1.4 kJ/mol):

isomer	relative enthalpy (kJ/mol)
C#C[C@@H]1CCNC[C@@H]1C(=O)Cc1ccc(OC(=O)C2CC2)nn1	0
C#C[C@@H]1CCNC[C@H]1C(=O)Cc1ccc(OC(=O)C2CC2)nn1	5

C12H11NO2 (±1 kJ/mol):

isomer	relative enthalpy (kJ/mol)
N#CC/C(O)=C\C(=O)Cc1ccccc1	44
N#CC/C(O)=C/C(=O)Cc1ccccc1	0

C7H12O5 (±2 kJ/mol):

isomer	relative enthalpy (kJ/mol)
CO[C@@H](CCC(=O)O)OC(C)=O	0
COCCC(=O)OC(=O)COC	151